## Calculated bond strengths of CC(=O)N1CCOC(S(C)(=O)=O)C1 (isolated molecules, 298.15 K, from a machine-learned potential, ±2 kJ/mol)

{"bond": "C-S", "radicals_formed": "CC(=O)N1C[CH]OCC1 + C[S](=O)=O", "bond_dissociation_enthalpy_kj_per_mol": 283}
{"bond": "C-S", "radicals_formed": "CC(=O)N1CCOC([S](=O)=O)C1 + [CH3]", "bond_dissociation_enthalpy_kj_per_mol": 298}
{"bond": "C-C", "radicals_formed": "[CH3] + CS(=O)(=O)C1CN([C]=O)CCO1", "bond_dissociation_enthalpy_kj_per_mol": 366}
{"bond": "C-H", "radicals_formed": "CC(=O)N1[CH]C(S(C)(=O)=O)OCC1 + [H]", "bond_dissociation_enthalpy_kj_per_mol": 373}
{"bond": "C-N", "radicals_formed": "C[C]=O + CS(=O)(=O)C1C[N]CCO1", "bond_dissociation_enthalpy_kj_per_mol": 380}
{"bond": "C-H", "radicals_formed": "CC(=O)N1[CH]COC(S(C)(=O)=O)C1 + [H]", "bond_dissociation_enthalpy_kj_per_mol": 389}
{"bond": "C-H", "radicals_formed": "CC(=O)N1CCO[C](S(C)(=O)=O)C1 + [H]", "bond_dissociation_enthalpy_kj_per_mol": 398}
{"bond": "C-H", "radicals_formed": "[CH2]C(=O)N1CCOC(S(C)(=O)=O)C1 + [H]", "bond_dissociation_enthalpy_kj_per_mol": 414}
{"bond": "C-H", "radicals_formed": "CC(=O)N1C[CH]OC(S(C)(=O)=O)C1 + [H]", "bond_dissociation_enthalpy_kj_per_mol": 415}
{"bond": "C-H", "radicals_formed": "[CH2]S(=O)(=O)C1CN(C(C)=O)CCO1 + [H]", "bond_dissociation_enthalpy_kj_per_mol": 439}